# Calculated conformers (gas phase, atoms numbered as in the SMILES, hydrogens last, ±0.4 kJ/mol)

## O=C(O)CO[SiH2]OC(F)(F)F

| conformer | shape | ΔE (kJ/mol) |
| --- | --- | --- |
| 1 | O1-C2-O3-H12 1°; O1-C2-C4-O5 11°; C2-C4-O5-Si6 -39°; C4-O5-Si6-O7 -150°; O5-Si6-O7-C8 78° | 0.0 |
| 2 | O1-C2-O3-H12 1°; O1-C2-C4-O5 10°; C2-C4-O5-Si6 -47°; C4-O5-Si6-O7 -34°; O5-Si6-O7-C8 176° | 8.9 |
| 3 | O1-C2-O3-H12 -180°; O1-C2-C4-O5 -178°; C2-C4-O5-Si6 162°; C4-O5-Si6-O7 77°; O5-Si6-O7-C8 -90°; hydrogen bond O3-H···O5 1.95 Å | 13.1 |

## O=C(O)CO[SiH2]c1ccccc1

| conformer | shape | ΔE (kJ/mol) |
| --- | --- | --- |
| 1 | O1-C2-O3-H13 -1°; O1-C2-C4-O5 -12°; C2-C4-O5-Si6 57°; C4-O5-Si6-C7 29°; O5-Si6-C7-C8 76° | 0.0 |
| 2 | O1-C2-O3-H13 0°; O1-C2-C4-O5 -7°; C2-C4-O5-Si6 72°; C4-O5-Si6-C7 -133°; O5-Si6-C7-C8 54° | 3.4 |
| 3 | O1-C2-O3-H13 -180°; O1-C2-C4-O5 -180°; C2-C4-O5-Si6 173°; C4-O5-Si6-C7 -55°; O5-Si6-C7-C8 113°; hydrogen bond O3-H···O5 1.92 Å | 3.8 |
| 4 | O1-C2-O3-H13 0°; O1-C2-C4-O5 -5°; C2-C4-O5-Si6 106°; C4-O5-Si6-C7 -42°; O5-Si6-C7-C8 -58° | 5.2 |
| 5 | O1-C2-O3-H13 180°; O1-C2-C4-O5 -180°; C2-C4-O5-Si6 179°; C4-O5-Si6-C7 -179°; O5-Si6-C7-C8 -90°; hydrogen bond O3-H···O5 1.92 Å | 6.5 |

## O=C(O)C[SiH2]OCC1CCC1

| conformer | shape | ΔE (kJ/mol) |
| --- | --- | --- |
| 1 | O1-C2-O3-H12 1°; O1-C2-C4-Si5 -82°; C2-C4-Si5-O6 74°; C4-Si5-O6-C7 -73°; Si5-O6-C7-C8 -166° | 0.0 |
| 2 | O1-C2-O3-H12 0°; O1-C2-C4-Si5 86°; C2-C4-Si5-O6 -75°; C4-Si5-O6-C7 73°; Si5-O6-C7-C8 -149° | 0.4 |
| 3 | O1-C2-O3-H12 0°; O1-C2-C4-Si5 -81°; C2-C4-Si5-O6 77°; C4-Si5-O6-C7 -72°; Si5-O6-C7-C8 -161° | 1.3 |
| 4 | O1-C2-O3-H12 -1°; O1-C2-C4-Si5 83°; C2-C4-Si5-O6 -77°; C4-Si5-O6-C7 69°; Si5-O6-C7-C8 166° | 2.5 |
| 5 | O1-C2-O3-H12 2°; O1-C2-C4-Si5 -70°; C2-C4-Si5-O6 -51°; C4-Si5-O6-C7 152°; Si5-O6-C7-C8 -137° | 4.4 |

## O=C(O)C[SiH2]OCCCO

| conformer | shape | ΔE (kJ/mol) |
| --- | --- | --- |
| 1 | O1-C2-O3-H11 1°; O1-C2-C4-Si5 -78°; C2-C4-Si5-O6 77°; C4-Si5-O6-C7 -83°; Si5-O6-C7-C8 151°; hydrogen bond O10-H···O1 1.93 Å | 0.0 |
| 2 | O1-C2-O3-H11 -1°; O1-C2-C4-Si5 102°; C2-C4-Si5-O6 -49°; C4-Si5-O6-C7 -76°; Si5-O6-C7-C8 87°; hydrogen bond O10-H···O1 2.12 Å | 5.8 |
| 3 | O1-C2-O3-H11 1°; O1-C2-C4-Si5 -82°; C2-C4-Si5-O6 95°; C4-Si5-O6-C7 -42°; Si5-O6-C7-C8 -67°; hydrogen bond O10-H···O1 2.04 Å | 8.5 |
| 4 | O1-C2-O3-H11 -13°; O1-C2-C4-Si5 113°; C2-C4-Si5-O6 -34°; C4-Si5-O6-C7 81°; Si5-O6-C7-C8 -121°; hydrogen bond O3-H···O10 1.97 Å | 8.5 |
| 5 | O1-C2-O3-H11 0°; O1-C2-C4-Si5 83°; C2-C4-Si5-O6 -76°; C4-Si5-O6-C7 71°; Si5-O6-C7-C8 165°; hydrogen bond O10-H···O6 2.03 Å | 10.0 |

## O=C(O)C[SiH2]OCOC(F)(F)F

| conformer | shape | ΔE (kJ/mol) |
| --- | --- | --- |
| 1 | O1-C2-O3-H13 1°; O1-C2-C4-Si5 -83°; C2-C4-Si5-O6 55°; C4-Si5-O6-C7 40°; Si5-O6-C7-O8 45° | 0.0 |
| 2 | O1-C2-O3-H13 -2°; O1-C2-C4-Si5 93°; C2-C4-Si5-O6 -62°; C4-Si5-O6-C7 56°; Si5-O6-C7-O8 39° | 2.1 |
| 3 | O1-C2-O3-H13 0°; O1-C2-C4-Si5 7°; C2-C4-Si5-O6 175°; C4-Si5-O6-C7 84°; Si5-O6-C7-O8 -62° | 7.2 |
| 4 | O1-C2-O3-H13 0°; O1-C2-C4-Si5 -14°; C2-C4-Si5-O6 -176°; C4-Si5-O6-C7 -161°; Si5-O6-C7-O8 -58° | 10.5 |
| 5 | O1-C2-O3-H13 0°; O1-C2-C4-Si5 -5°; C2-C4-Si5-O6 66°; C4-Si5-O6-C7 -106°; Si5-O6-C7-O8 -81° | 12.4 |

## O=C(O)C[SiH2]OC[N+](=O)[O-]

| conformer | shape | ΔE (kJ/mol) |
| --- | --- | --- |
| 1 | O1-C2-O3-H11 -1°; O1-C2-C4-Si5 -5°; C2-C4-Si5-O6 69°; C4-Si5-O6-C7 -68°; Si5-O6-C7-N8 91° | 0.0 |
| 2 | O1-C2-O3-H11 -1°; O1-C2-C4-Si5 -94°; C2-C4-Si5-O6 -64°; C4-Si5-O6-C7 -31°; Si5-O6-C7-N8 -54° | 2.7 |
| 3 | O1-C2-O3-H11 0°; O1-C2-C4-Si5 8°; C2-C4-Si5-O6 -66°; C4-Si5-O6-C7 114°; Si5-O6-C7-N8 71° | 3.7 |
| 4 | O1-C2-O3-H11 0°; O1-C2-C4-Si5 17°; C2-C4-Si5-O6 171°; C4-Si5-O6-C7 115°; Si5-O6-C7-N8 -71° | 6.8 |